## Computed bonds broken and formed (gas phase, 298.15 K, bond dissociation enthalpies in kJ/mol, ±2 kJ/mol)

c1cc(-c2cnco2)ccn1 + O -> Oc1ccncc1 + c1cocn1: ΔH 52.9 kJ/mol
  broken: C-C in c1cc(-c2cnco2)ccn1 534.9, O-H in O 496.4
  formed: C-O in Oc1ccncc1 470.1, C-H in c1cocn1 508.3

c1ccc(-c2cnco2)cc1 + BrBr -> Brc1cnco1 + Brc1ccccc1: ΔH 26.8 kJ/mol
  broken: C-C in c1ccc(-c2cnco2)cc1 538.6, Br-Br in BrBr 192.5
  formed: C-Br in Brc1cnco1 361.0, C-Br in Brc1ccccc1 343.3

c1cocn1 + OO -> Oc1cocn1 + O: ΔH -281.2 kJ/mol
  broken: C-H in c1cocn1 498.6, O-O in OO 209.5
  formed: C-O in Oc1cocn1 492.9, H-O in O 496.4